Conformers, computed (gas phase, atoms numbered as in the SMILES, hydrogens last, machine-learned potential, ±0.4 kJ/mol)

COC[P@@H]c1ccco1

{"conformer": "1", "shape": "C1-O2-C3-P4 -176°; O2-C3-P4-C5 81°; C3-P4-C5-C6 -127°", "energy_above_the_lowest_kj_per_mol": 0.0}
{"conformer": "2", "shape": "C1-O2-C3-P4 178°; O2-C3-P4-C5 -55°; C3-P4-C5-C6 63°", "energy_above_the_lowest_kj_per_mol": 0.7}
{"conformer": "3", "shape": "C1-O2-C3-P4 -76°; O2-C3-P4-C5 -177°; C3-P4-C5-C6 -126°", "energy_above_the_lowest_kj_per_mol": 0.8}
{"conformer": "4", "shape": "C1-O2-C3-P4 -179°; O2-C3-P4-C5 -174°; C3-P4-C5-C6 -123°", "energy_above_the_lowest_kj_per_mol": 0.9}
{"conformer": "5", "shape": "C1-O2-C3-P4 77°; O2-C3-P4-C5 -179°; C3-P4-C5-C6 -125°", "energy_above_the_lowest_kj_per_mol": 3.5}

18
COC[P@@H]c1ccco1 conformer 1, 0.0 kJ/mol
C 2.551 1.696 -0.082
O 1.143 1.693 0.000
C 0.697 1.061 1.178
P -1.152 1.011 1.108
C -1.377 -0.426 0.046
C -2.093 -0.560 -1.104
C -1.894 -1.898 -1.565
C -1.070 -2.480 -0.660
O -0.741 -1.610 0.327
H 2.945 0.676 -0.090
H 2.993 2.237 0.761
H 2.819 2.194 -1.009
H 0.993 1.632 2.068
H 1.115 0.053 1.260
H -1.288 0.336 2.343
H -2.685 0.213 -1.562
H -2.305 -2.361 -2.444
H -0.648 -3.465 -0.577

18
COC[P@@H]c1ccco1 conformer 2, 0.7 kJ/mol
C -2.712 1.005 -0.381
O -1.479 0.444 -0.779
C -0.503 1.440 -0.972
P 1.133 0.739 -1.450
C 1.405 -0.417 -0.091
C 0.779 -1.539 0.363
C 1.509 -1.984 1.507
C 2.524 -1.099 1.667
O 2.487 -0.143 0.711
H -3.105 1.677 -1.149
H -2.606 1.564 0.554
H -3.407 0.184 -0.230
H -0.358 2.028 -0.057
H -0.808 2.134 -1.766
H 0.613 -0.202 -2.362
H -0.105 -1.972 -0.070
H 1.306 -2.839 2.127
H 3.324 -1.020 2.380

18
COC[P@@H]c1ccco1 conformer 3, 0.8 kJ/mol
C -1.552 -1.296 2.796
O -1.481 -1.870 1.507
C -0.538 -1.228 0.681
P -1.181 0.410 0.048
C 0.219 0.855 -0.993
C 0.984 1.983 -1.010
C 1.975 1.799 -2.023
C 1.740 0.573 -2.550
O 0.684 -0.023 -1.943
H -0.585 -1.363 3.303
H -1.855 -0.247 2.753
H -2.293 -1.861 3.354
H -0.325 -1.899 -0.147
H 0.397 -1.034 1.221
H -1.994 -0.128 -0.972
H 0.845 2.839 -0.373
H 2.748 2.484 -2.320
H 2.214 0.005 -3.330

18
COC[P@@H]c1ccco1 conformer 4, 0.9 kJ/mol
C -0.655 2.511 2.522
O -0.952 1.159 2.249
C -0.446 0.763 0.995
P -0.933 -1.010 0.755
C -0.038 -1.316 -0.779
C -0.497 -1.747 -1.987
C 0.627 -1.794 -2.868
C 1.690 -1.389 -2.131
O 1.315 -1.090 -0.862
H -1.067 2.741 3.500
H -1.106 3.169 1.775
H 0.426 2.680 2.534
H -0.897 1.349 0.184
H 0.639 0.893 0.949
H 0.034 -1.556 1.627
H -1.518 -2.003 -2.209
H 0.643 -2.093 -3.901
H 2.734 -1.267 -2.353

N#CCCC#C[C@@H]1CO1

{"conformer": "1", "shape": "C2-C3-C4-C5 -180°", "energy_above_the_lowest_kj_per_mol": 0.0}
{"conformer": "2", "shape": "C2-C3-C4-C5 -62°", "energy_above_the_lowest_kj_per_mol": 0.7}
{"conformer": "3", "shape": "C2-C3-C4-C5 63°", "energy_above_the_lowest_kj_per_mol": 2.0}

16
N#CCCC#C[C@@H]1CO1 conformer 1, 0.0 kJ/mol
N -1.984 -3.819 -2.238
C -1.566 -2.793 -1.910
C -1.015 -1.515 -1.461
C -0.110 -1.703 -0.235
C 0.428 -0.421 0.207
C 0.841 0.665 0.533
C 1.350 1.957 0.923
C 0.558 2.853 1.772
O 0.683 3.099 0.373
H -0.452 -1.067 -2.278
H -1.836 -0.842 -1.222
H 0.705 -2.382 -0.485
H -0.679 -2.168 0.570
H 2.429 2.049 0.948
H 1.069 3.561 2.410
H -0.422 2.525 2.093

16
N#CCCC#C[C@@H]1CO1 conformer 2, 0.7 kJ/mol
N -0.675 -2.852 1.147
C -0.719 -2.452 0.064
C -0.755 -1.944 -1.307
C 0.484 -1.099 -1.637
C 0.576 0.080 -0.782
C 0.596 1.029 -0.038
C 0.641 2.157 0.860
C -0.075 2.119 2.139
O -0.581 2.880 1.044
H -1.656 -1.345 -1.428
H -0.819 -2.791 -1.988
H 0.426 -0.797 -2.682
H 1.382 -1.706 -1.522
H 1.518 2.786 0.780
H 0.302 2.703 2.968
H -0.644 1.232 2.384

16
N#CCCC#C[C@@H]1CO1 conformer 3, 2.0 kJ/mol
N 0.763 1.657 3.034
C 0.724 0.534 2.763
C 0.649 -0.886 2.422
C -0.462 -1.175 1.402
C -0.220 -0.509 0.126
C 0.013 0.051 -0.916
C 0.302 0.740 -2.151
C -0.773 1.131 -3.068
O 0.066 0.017 -3.364
H 0.468 -1.449 3.336
H 1.613 -1.196 2.022
H -1.422 -0.858 1.809
H -0.514 -2.252 1.247
H 1.215 1.321 -2.155
H -0.632 1.995 -3.703
H -1.791 0.879 -2.805

CC[C@@H](CN)Cc1ccc(N)cc1

{"conformer": "1", "shape": "C1-C2-C3-C4 57°; C2-C3-C4-N5 61°; C3-C4-N5-H22 170°; C2-C3-C6-C7 174°; C3-C6-C7-C8 -79°", "energy_above_the_lowest_kj_per_mol": 0.0}
{"conformer": "2", "shape": "C1-C2-C3-C4 166°; C2-C3-C4-N5 63°; C3-C4-N5-H22 171°; C2-C3-C6-C7 174°; C3-C6-C7-C8 100°", "energy_above_the_lowest_kj_per_mol": 1.1}
{"conformer": "3", "shape": "C1-C2-C3-C4 -58°; C2-C3-C4-N5 -56°; C3-C4-N5-H22 -56°; C2-C3-C6-C7 60°; C3-C6-C7-C8 -107°", "energy_above_the_lowest_kj_per_mol": 4.0}
{"conformer": "4", "shape": "C1-C2-C3-C4 58°; C2-C3-C4-N5 59°; C3-C4-N5-H22 -60°; C2-C3-C6-C7 63°; C3-C6-C7-C8 73°", "energy_above_the_lowest_kj_per_mol": 4.0}
{"conformer": "5", "shape": "C1-C2-C3-C4 -59°; C2-C3-C4-N5 -57°; C3-C4-N5-H22 71°; C2-C3-C6-C7 59°; C3-C6-C7-C8 68°", "energy_above_the_lowest_kj_per_mol": 4.1}

CN(C)C[SiH2][SiH3]

{"conformer": "1", "shape": "C1-N2-C4-Si5 -169°; N2-C4-Si5-Si6 39°", "energy_above_the_lowest_kj_per_mol": 0.0}
{"conformer": "2", "shape": "C1-N2-C4-Si5 164°; N2-C4-Si5-Si6 -179°", "energy_above_the_lowest_kj_per_mol": 5.4}
{"conformer": "3", "shape": "C1-N2-C4-Si5 62°; N2-C4-Si5-Si6 -87°", "energy_above_the_lowest_kj_per_mol": 6.8}
{"conformer": "4", "shape": "C1-N2-C4-Si5 -58°; N2-C4-Si5-Si6 -59°", "energy_above_the_lowest_kj_per_mol": 10.5}
{"conformer": "5", "shape": "C1-N2-C4-Si5 -63°; N2-C4-Si5-Si6 180°", "energy_above_the_lowest_kj_per_mol": 10.6}

19
CN(C)C[SiH2][SiH3] conformer 1, 0.0 kJ/mol
C -1.042 -1.852 -0.920
N -0.209 -0.794 -0.376
C 1.070 -1.339 0.040
C -0.883 -0.134 0.740
Si -0.002 1.456 1.254
Si 0.715 2.489 -0.704
H -0.541 -2.310 -1.773
H -1.989 -1.437 -1.259
H -1.251 -2.637 -0.177
H 1.554 -1.820 -0.809
H 0.961 -2.080 0.847
H 1.726 -0.544 0.396
H -1.030 -0.817 1.595
H -1.879 0.165 0.405
H 1.144 1.190 2.153
H -0.957 2.304 2.001
H 1.839 1.741 -1.305
H 1.172 3.870 -0.436
H -0.400 2.549 -1.672

19
CN(C)C[SiH2][SiH3] conformer 2, 5.4 kJ/mol
C -1.338 2.134 -0.560
N -0.715 0.862 -0.884
C 0.345 1.073 -1.854
C -0.198 0.229 0.326
Si 0.208 -1.603 0.126
Si 0.974 -2.452 2.156
H -0.626 2.838 -0.100
H -1.734 2.589 -1.466
H -2.161 1.974 0.134
H -0.072 1.519 -2.755
H 0.806 0.126 -2.124
H 1.130 1.742 -1.466
H -0.974 0.278 1.095
H 0.671 0.776 0.735
H 1.253 -1.832 -0.897
H -1.009 -2.330 -0.292
H 2.235 -1.790 2.553
H -0.021 -2.229 3.227
H 1.223 -3.905 2.046

19
CN(C)C[SiH2][SiH3] conformer 3, 6.8 kJ/mol
C -0.648 0.743 1.199
N -1.077 0.809 -0.184
C -1.305 2.191 -0.568
C -0.098 0.200 -1.074
Si 0.220 -1.642 -0.777
Si 1.862 -2.082 0.820
H 0.331 1.224 1.359
H -1.380 1.241 1.832
H -0.576 -0.294 1.525
H -2.063 2.631 0.078
H -1.662 2.230 -1.596
H -0.389 2.797 -0.496
H 0.867 0.741 -1.047
H -0.468 0.287 -2.098
H 0.711 -2.208 -2.055
H -1.041 -2.324 -0.416
H 3.060 -1.260 0.543
H 1.404 -1.779 2.192
H 2.253 -3.507 0.763

19
CN(C)C[SiH2][SiH3] conformer 4, 10.5 kJ/mol
C -1.156 -1.357 1.191
N -0.223 -1.532 0.096
C -0.811 -1.100 -1.154
C 1.053 -0.878 0.361
Si 1.152 0.998 0.726
Si 0.331 2.422 -0.928
H -1.461 -0.308 1.329
H -2.052 -1.947 1.000
H -0.705 -1.706 2.118
H -1.690 -1.706 -1.368
H -0.096 -1.231 -1.964
H -1.129 -0.045 -1.139
H 1.718 -1.072 -0.484
H 1.513 -1.369 1.224
H 2.599 1.275 0.881
H 0.501 1.337 2.012
H 0.762 1.955 -2.263
H -1.146 2.467 -0.909
H 0.842 3.796 -0.728